# Calculated enthalpies of homolysis of O=[N+]([O-])N1CC1 (isolated molecules, 298.15 K, ±0.4 kcal/mol)

bond	radicals formed	enthalpy of homolysis (kcal/mol)
N-N	O=[N+][O-] + C1C[N]1	41.1
C-H	O=[N+]([O-])N1[CH]C1 + [H]	107.0